## Reaction energies (computed, isolated molecules, 298.15 K, from a machine-learned potential, ±0.7 kcal/mol)

| reaction | ΔH (kcal/mol) | ΔG (kcal/mol) |
| --- | --- | --- |
| OB(O)c1cnoc1 + nitric acid (O[N+](=O)[O-]) → O=[N+]([O-])c1oncc1B(O)O + water (O) | -18.0 | -16.6 |
| OB(O)c1cnoc1 + chlorine (ClCl) → OB(O)c1cnoc1Cl + hydrogen chloride (Cl) | -25.8 | -25.2 |
| OB(O)c1cnoc1 + nitric acid (O[N+](=O)[O-]) → O=[N+]([O-])c1nocc1B(O)O + water (O) | -26.6 | -24.5 |
| OB(O)c1cnoc1 + chlorine (ClCl) → OB(O)c1conc1Cl + hydrogen chloride (Cl) | -25.6 | -24.9 |
| OB(O)c1coc(CCc2cc[nH]c2)c1 + chlorine (ClCl) → OB(O)c1cc(CCc2cc[nH]c2)oc1Cl + hydrogen chloride (Cl) | -26.5 | -25.6 |
| OB(O)c1coc(CCc2cc[nH]c2)c1 + chlorine (ClCl) → OB(O)c1coc(CCc2cc[nH]c2Cl)c1 + hydrogen chloride (Cl) | -28.0 | -27.2 |
| OB(O)c1coc(CCc2cc[nH]c2)c1 + methane (C) → CCc1cc(B(O)O)co1 + Cc1cc[nH]c1 | 3.8 | 0.6 |
| OB(O)c1coc(CCc2cc[nH]c2)c1 + nitric acid (O[N+](=O)[O-]) → O=[N+]([O-])c1oc(CCc2cc[nH]c2)cc1B(O)O + water (O) | -30.5 | -27.9 |
| OB(O)c1cocn1 + chlorine (ClCl) → OB(O)c1ncoc1Cl + hydrogen chloride (Cl) | -25.1 | -24.5 |
| OB(O)c1cocn1 + chlorine (ClCl) → OB(O)c1coc(Cl)n1 + hydrogen chloride (Cl) | -25.9 | -25.4 |
| OB(O)c1cocn1 + nitric acid (O[N+](=O)[O-]) → O=[N+]([O-])c1ocnc1B(O)O + water (O) | -20.3 | -18.9 |
| OB(O)c1cocn1 + nitric acid (O[N+](=O)[O-]) → O=[N+]([O-])c1nc(B(O)O)co1 + water (O) | -19.6 | -18.3 |
| OB(O)c1csc(S)c1 + chlorine (ClCl) → OB(O)c1cc(S)sc1Cl + hydrogen chloride (Cl) | -27.2 | -26.5 |
| OB(O)c1csc(S)c1 + chlorine (ClCl) → OB(O)c1csc(S)c1Cl + hydrogen chloride (Cl) | -29.7 | -29.1 |
| OB(O)c1csc(S)c1 + nitric acid (O[N+](=O)[O-]) → O=[N+]([O-])c1c(B(O)O)csc1S + water (O) | -24.0 | -21.9 |
| OB(O)c1csc(S)c1 + nitric acid (O[N+](=O)[O-]) → O=[N+]([O-])c1sc(S)cc1B(O)O + water (O) | -23.3 | -21.6 |